Acidities of NC(=O)C1CCNC1 (calculated, isolated molecules, 298.15 K, ±0.5 kcal/mol):

| ion formed | atom | deprotonation enthalpy (kcal/mol) |
| --- | --- | --- |
| [NH-]C(=O)C1CCNC1 | N | 360.6 |
| NC(=O)C1CC[N-]C1 | N | 373.4 |
| NC(=O)[C-]1CCNC1 | C | 375.4 |